Reaction thermochemistry, calculated (isolated molecules, 298.15 K, from a machine-learned potential, ±0.6 kcal/mol)

| reaction | type | ΔH (kcal/mol) | ΔG (kcal/mol) |
| --- | --- | --- | --- |
| C#CCSc1conn1 + C → C#CC + CSc1conn1 | exchange of groups with methane | 1.0 | -0.5 |
| O=CC1CC=CC(=O)C1 + Br → O=CC1CCC(Br)C(=O)C1 | addition of hydrogen bromide to the C=C bond | -11.9 | -0.9 |
| Clc1cc(C2CC2)ccn1 + O[N+](=O)[O-] → O=[N+]([O-])c1cnc(Cl)cc1C1CC1 + O | nitration of the aromatic ring with nitric acid | -24.4 | -23.1 |